# Acidities (computed, gas phase, 298.15 K, ±2 kJ/mol)

## CCNC(=O)C(CN)CC(F)(F)F

ion formed	atom	deprotonation enthalpy (kJ/mol)
CC[N-]C(=O)C(CN)CC(F)(F)F	N	1468.6
CCNC(=O)[C-](CN)CC(F)(F)F	C	1522.3

## CSC=CO

ion formed	atom	deprotonation enthalpy (kJ/mol)
CSC=C[O-]	O	1456.7

## NC(=O)c1nnc(C(N)S(N)(=O)=O)o1

ion formed	atom	deprotonation enthalpy (kJ/mol)
[NH-]S(=O)(=O)C(N)c1nnc(C(N)=O)o1	N	1387.6
NC(=O)c1nnc([C-](N)S(N)(=O)=O)o1	C	1409.7
[NH-]C(=O)c1nnc(C(N)S(N)(=O)=O)o1	N	1429.6

## CC(=O)c1cscc1C#N

ion formed	atom	deprotonation enthalpy (kJ/mol)
[CH2-]C(=O)c1cscc1C#N	C	1482.1

## C=CC1C(Cl)CNCC1S(N)(=O)=O

ion formed	atom	deprotonation enthalpy (kJ/mol)
C=CC1C(Cl)CNCC1S([NH-])(=O)=O	N	1425.6
C=CC1[C-](S(N)(=O)=O)CNCC1Cl	C	1505.7
C=CC1C(Cl)C[N-]CC1S(N)(=O)=O	N	1554.1

## C#CCCOS(=O)(=O)OC

ion formed	atom	deprotonation enthalpy (kJ/mol)
[C-]#CCCOS(=O)(=O)OC	C	1528.8

## CC(=O)OCC=Cc1cccc(OC(C)=O)c1

ion formed	atom	deprotonation enthalpy (kJ/mol)
[CH2-]C(=O)Oc1cccc(C=CCOC(C)=O)c1	C	1502.7
[CH2-]C(=O)OCC=Cc1cccc(OC(C)=O)c1	C	1534.5

## CCCC(Br)S(C)=O

ion formed	atom	deprotonation enthalpy (kJ/mol)
CCC[C-](Br)S(C)=O	C	1522.0
[CH2-]S(=O)C(Br)CCC	C	1542.6

## O=Cc1cccc(C(=O)CO)c1

ion formed	atom	deprotonation enthalpy (kJ/mol)
O=Cc1cccc(C(=O)[CH-]O)c1	C	1448.1
O=Cc1cccc(C(=O)C[O-])c1	O	1500.8